**Conformers of CC(=O)[C@@H](N)C(=O)NCC1CCC1, calculated (isolated molecules, atoms numbered as in the SMILES, hydrogens last, ±0.1 kcal/mol)**

| conformer | shape | energy above the lowest (kcal/mol) |
| --- | --- | --- |
| 1 | C1-C2-C4-N5 168°; C2-C4-N5-H18 2°; C2-C4-C6-O7 64°; C4-C6-N8-C9 176°; C6-N8-C9-C10 -100°; hydrogen bond N5-H···O3 2.09 Å; hydrogen bond N8-H···N5 2.09 Å | 0.00 |
| 2 | C1-C2-C4-N5 -177°; C2-C4-N5-H18 -132°; C2-C4-C6-O7 69°; C4-C6-N8-C9 178°; C6-N8-C9-C10 -100°; hydrogen bond N5-H···O3 2.07 Å; hydrogen bond N8-H···N5 2.12 Å | 0.01 |
| 3 | C1-C2-C4-N5 -178°; C2-C4-N5-H18 -132°; C2-C4-C6-O7 70°; C4-C6-N8-C9 175°; C6-N8-C9-C10 -99°; hydrogen bond N5-H···O3 2.07 Å; hydrogen bond N8-H···N5 2.12 Å | 0.03 |
| 4 | C1-C2-C4-N5 -179°; C2-C4-N5-H18 -10°; C2-C4-C6-O7 71°; C4-C6-N8-C9 -178°; C6-N8-C9-C10 104°; hydrogen bond N5-H···O3 2.07 Å; hydrogen bond N8-H···N5 2.12 Å | 0.41 |
| 5 | C1-C2-C4-N5 -174°; C2-C4-N5-H18 -17°; C2-C4-C6-O7 73°; C4-C6-N8-C9 177°; C6-N8-C9-C10 -102°; hydrogen bond N5-H···O3 2.08 Å; hydrogen bond N8-H···N5 2.12 Å | 0.64 |